Calculated isomers (isolated molecules, 298.15 K)

C9H15NO3 (±0.02 eV):

isomer: relative enthalpy (eV)
CC(=O)N[C@@H]1CCCC[C@@H]1C(=O)O: 0.000
CC(=O)O[C@@H]1CCCC[C@H]1C(N)=O: 0.134
COC(=O)[C@@H]1CCCC[C@H]1C(N)=O: 0.310
CC(C)(C)[C@@H]1C(=O)OC[C@H]1C(N)=O: 0.393
CC(=O)C[C@@H]1COC(=O)[C@H]1N(C)C: 1.748
C=C[C@@H](CCO)C[C@H](C=C)[N+](=O)[O-]: 5.407

C5H7ClO2S (±0.008 eV):

CS[C@@H]1C(=O)OC[C@H]1Cl: 0.000
CS[C@@H]1C(=O)OC[C@@H]1Cl: 0.068

C12H15FN4O (±0.012 eV):

C#C[C@@H](/N=N/c1ccc[nH]1)O[C@@]1(F)CCCCN1: 0.000
C#C[C@@H](/N=N/c1ccc[nH]1)O[C@]1(F)CCCCN1: 0.016

C3H3NO (±0.007 eV):

C#C/C=N\O: 0.000
C#C/C=N/O: 0.005

C11H21ClN4OSi (±0.012 eV):

C[Si](C)(C)[C@@H](c1cnon1)[C@@H]1CCC[C@]1(Cl)NN: 0.000
C[Si](C)(C)[C@@H](c1cnon1)[C@H]1CCC[C@]1(Cl)NN: 0.004
C[Si](C)(C)[C@@H](c1cnon1)[C@H]1CCC[C@@]1(Cl)NN: 0.025
C[Si](C)(C)[C@@H](c1cnon1)[C@@H]1CCC[C@@]1(Cl)NN: 0.041

C5H11NO (±0.014 eV):

CC(C)(C)C(N)=O: 0.000
CCNCC(C)=O: 1.069
CC(=N)CCCO: 1.100
C/C=C(\O)CCN: 1.174
NC[C@@H]1CCOC1: 1.368
COC/C(C)=C\N: 1.790
CO/C=C/CCN: 1.940
CN(C)[C@@H]1C[C@@H]1O: 2.325

C7H7F3N2O2 (±0.01 eV):

O[C@@H]1CO[C@H](C(F)(F)F)c2[nH]ncc21: 0.000
O[C@@H]1CO[C@@H](C(F)(F)F)c2[nH]ncc21: 0.062

C13H13NO (±0.03 eV):

CC(=O)C/C=C/Cc1ccc(C#N)cc1: 0.000
N#CC[C@@H](C=O)/C=C/Cc1ccccc1: 0.339
N#CC/C=C/[C@@H](C=O)Cc1ccccc1: 0.383
C=C(C)[C@@H](O)/C=C/c1ccc(C#N)cc1: 0.552
CC#C[C@@H](C=O)/C=C/c1ccc(N)cc1: 1.566